## Proton affinities (computed, isolated molecules, 298.15 K, machine-learned potential, ±2 kJ/mol)

### C#Cc1cccc(C(=O)OCN(C)C)c1

ion formed	atom	proton affinity (kJ/mol)
C#Cc1cccc(C(=O)OC[NH+](C)C)c1	N	948.8

### NNc1cnncc1Cl

ion formed	atom	proton affinity (kJ/mol)
NNc1cn[nH+]cc1Cl	N	967.1
NNc1c[nH+]ncc1Cl	N	953.2
[NH3+]Nc1cnncc1Cl	N	816.1
N[NH2+]c1cnncc1Cl	N	807.6

### CC(=O)OOC(=O)CC(C)C

ion formed	atom	proton affinity (kJ/mol)
CC(=O)OOC(=[OH+])CC(C)C	O	809.0
CC(=[OH+])OOC(=O)CC(C)C	O	803.8

### COP(=O)(OC)C1CCCO1

ion formed	atom	proton affinity (kJ/mol)
COP(=[OH+])(OC)C1CCCO1	O	908.3
COP(=O)(OC)C1CCC[OH+]1	O	874.9
COP(=O)([OH+]C)C1CCCO1	O	804.0

### C=CN(C)CC(=O)OC

ion formed	atom	proton affinity (kJ/mol)
C=C[NH+](C)CC(=O)OC	N	927.5
C=CN(C)CC(=[OH+])OC	O	866.0